**Isomers, computed (isolated molecules, 298.15 K)**

C8H14O (±0.19 kcal/mol)

isomer: ΔH relative to the lowest isomer listed (kcal/mol)
- O[C@@H]1CCC[C@H]1C1CC1: 0.0
- O[C@@H]1CCC[C@@H]1C1CC1: 0.1

C5H11BO5 (±0.5 kcal/mol)

- CC(=O)CCC(O)(O)B(O)O: 0.0
- COC(=O)[C@@H](CO)CB(O)O: 0.9
- CO[C@@](O)(CB(O)O)[C@@H]1CO1: 34.2
- OB(O)COCOC[C@@H]1CO1: 53.1
- CO[C@@](O)(C[C@@H]1CO1)B(O)O: 40.9
- COC[C@@H](O)C(=O)CB(O)O: 15.7